**Computed isomers (isolated molecules, 298.15 K)**

C12H26N2O (±1 kJ/mol)

{"isomer": "C[C@@H](O)[C@H]1CCCC[C@H]1N(N)C(C)(C)C", "relative_enthalpy_kj_per_mol": 23}
{"isomer": "C[C@@H](O)[C@@H]1CCCC[C@@H]1N(N)C(C)(C)C", "relative_enthalpy_kj_per_mol": 16}
{"isomer": "C[C@@H](O)[C@@H]1CCCC[C@H]1N(N)C(C)(C)C", "relative_enthalpy_kj_per_mol": 14}
{"isomer": "C[C@@H](O)[C@H]1CCCC[C@@H]1N(N)C(C)(C)C", "relative_enthalpy_kj_per_mol": 0}

C11H18N2O4 (±3 kJ/mol)

{"isomer": "CC(=O)[C@@H]1NCC[C@@H]2C[C@@H](O)C[C@@H]([N+](=O)[O-])[C@H]21", "relative_enthalpy_kj_per_mol": 105}
{"isomer": "CCOC[C@@](C)(NC)c1cc(CC(=O)O)no1", "relative_enthalpy_kj_per_mol": 14}
{"isomer": "COC(=O)[C@@]12NCC[C@]1(NO)CC[C@@H]2C(C)=O", "relative_enthalpy_kj_per_mol": 0}

C18H28O2SSi (±1.3 kJ/mol)

{"isomer": "CC(=O)[C@@H]1CCSCC[C@H]1OCc1cccc([Si](C)(C)C)c1", "relative_enthalpy_kj_per_mol": 8}
{"isomer": "CC(=O)[C@@H]1CCSCC[C@@H]1OCc1cccc([Si](C)(C)C)c1", "relative_enthalpy_kj_per_mol": 0}

C2H5F3O2Si (±1.5 kJ/mol)

{"isomer": "OCO[SiH2]C(F)(F)F", "relative_enthalpy_kj_per_mol": 161}
{"isomer": "OC[SiH2]OC(F)(F)F", "relative_enthalpy_kj_per_mol": 118}
{"isomer": "CO[SiH2]OC(F)(F)F", "relative_enthalpy_kj_per_mol": 0}
{"isomer": "FC(F)(F)OCO[SiH3]", "relative_enthalpy_kj_per_mol": 156}
{"isomer": "O[SiH2]COC(F)(F)F", "relative_enthalpy_kj_per_mol": 102}

C13H22N4O3 (±1.3 kJ/mol)

{"isomer": "NN[C@@H]1CCCC[C@H]2OCC[C@@H](COc3nnco3)[C@@H]12", "relative_enthalpy_kj_per_mol": 0}
{"isomer": "NN[C@@H]1CCCC[C@H]2OCC[C@@H](COc3nnco3)[C@H]12", "relative_enthalpy_kj_per_mol": 6}
{"isomer": "NN[C@@H]1CCCC[C@@H]2OCC[C@@H](COc3nnco3)[C@H]21", "relative_enthalpy_kj_per_mol": 7}
{"isomer": "NN[C@@H]1CCCC[C@@H]2OCC[C@H](COc3nnco3)[C@@H]21", "relative_enthalpy_kj_per_mol": 0}

C9H14F3N5OS (±1.2 kJ/mol)

{"isomer": "CN(C[C@@H]1C[C@@H](OC(F)(F)F)CCN1)c1nnns1", "relative_enthalpy_kj_per_mol": 0}
{"isomer": "CN(C[C@@H]1C[C@H](OC(F)(F)F)CCN1)c1nnns1", "relative_enthalpy_kj_per_mol": 1}

C8H6FN3OS2 (±1 kJ/mol)

{"isomer": "C#CN(O)/C(F)=C\\c1nsc(/C=C\\S)n1", "relative_enthalpy_kj_per_mol": 0}
{"isomer": "C#CN(O)/C(F)=C\\c1nsc(/C=C/S)n1", "relative_enthalpy_kj_per_mol": 9}
{"isomer": "C#CN(O)/C(F)=C/c1nsc(/C=C\\S)n1", "relative_enthalpy_kj_per_mol": 6}
{"isomer": "C#CN(O)/C(F)=C/c1nsc(/C=C/S)n1", "relative_enthalpy_kj_per_mol": 20}

C7H11N (±0.8 kJ/mol)

{"isomer": "CCC/C=C/CC#N", "relative_enthalpy_kj_per_mol": 0}
{"isomer": "CCC/C=C\\CC#N", "relative_enthalpy_kj_per_mol": 7}